**Computed bond lengths and angles of CC#C/C=C\[C@@H]1C[C@H]1[SiH3] (isolated molecules, atoms numbered as in the SMILES, hydrogens last)**

bond    length (Å)
C1-C2   1.459
C2#C3   1.209
C3-C4   1.426
C4=C5   1.343
C5-C6   1.467
C6-C7   1.502
C7-C8   1.508
C8-Si9  1.848
C8-C6   1.526

angle      value (degrees)
C1-C2-C3   179.7
C2-C3-C4   179.1
C3-C4-C5   123.8
C4-C5-C6   124.9
C5-C6-C7   119.1
C5-C6-C8   118.3
C7-C6-C8   59.7
C6-C7-C8   60.9
C7-C8-Si9  120.2
C7-C8-C6   59.3
Si9-C8-C6  118.1